# Calculated reaction energies (gas phase, 298.15 K, ±0.02 to 0.05 eV)

reaction: heat of reaction (eV); ΔG (eV)
- C[Si](C)(C)C1(S)OC1O + chlorine, ClCl -> C[Si](C)(CCl)C1(S)OC1O + hydrogen chloride, Cl: -1.088; -1.045
- C[Si](C)(C)C1(S)OC1O + chlorine, ClCl -> C[Si](C)(C)C1(S)OC1(O)Cl + hydrogen chloride, Cl: -1.275; -1.238
- C[Si](C)(C)C1(S)OC1O + water, O -> C[Si](C)(C)C(O)(S)C(O)O: -1.043; -0.538
- C[Si](C)(C)C1(S)OC1O -> C[Si](C)(C)C1(S)OC1=O + hydrogen, [H][H]: 0.600; 0.207
- C[Si](C)(C)C1([N+](=O)[O-])SNC(N)C1F + 3 hydrogen, [H][H] -> C[Si](C)(C)C1(N)SNC(N)C1F + 2 water, O: -4.583; -4.449
- C[Si](C)(C)C1([N+](=O)[O-])SNC(N)C1F + chlorine, ClCl -> C[Si](C)(CCl)C1([N+](=O)[O-])SNC(N)C1F + hydrogen chloride, Cl: -1.077; -1.063
- C[Si](C)(C)C1([N+](=O)[O-])SNC(N)C1F + chlorine, ClCl -> C[Si](C)(C)C1([N+](=O)[O-])SNC(N)(Cl)C1F + hydrogen chloride, Cl: -1.317; -1.277
- C[Si](C)(C)C12NCC(OCc3ccncn3)CC1CCO2 + chlorine, ClCl -> C[Si](C)(C)C12NCC(OCc3ccncn3)CC1C(Cl)CO2 + hydrogen chloride, Cl: -1.309; -1.272
- C[Si](C)(C)C12NCC(OCc3ccncn3)CC1CCO2 + chlorine, ClCl -> C[Si](C)(C)C12NC(Cl)C(OCc3ccncn3)CC1CCO2 + hydrogen chloride, Cl: -1.243; -1.221
- C[Si](C)(C)C12NCC(OCc3ccncn3)CC1CCO2 + chlorine, ClCl -> C[Si](C)(C)C12NCC(OCc3ccnc(Cl)n3)CC1CCO2 + hydrogen chloride, Cl: -1.266; -1.209
- C[Si](C)(C)C12NCC(OCc3ccncn3)CC1CCO2 + nitric acid, O[N+](=O)[O-] -> C[Si](C)(C)C12NCC(OCc3cc([N+](=O)[O-])ncn3)CC1CCO2 + water, O: -1.178; -1.105
- C[Si](C)(C)C12NCC(OCc3ccncn3)CC1CCO2 + chlorine, ClCl -> C[Si](C)(C)C12NCC(OCc3ncncc3Cl)CC1CCO2 + hydrogen chloride, Cl: -1.097; -1.050
- C[Si](C)(C)C12NCC(OCc3ccncn3)CC1CCO2 + nitric acid, O[N+](=O)[O-] -> C[Si](C)(C)C12NCC(OCc3ccnc([N+](=O)[O-])n3)CC1CCO2 + water, O: -1.114; -1.046
- C[Si](C)(C)C1C(F)C1F + hydrogen, [H][H] -> C[Si](C)(C)C(CF)CF: -1.621; -1.273
- C[Si](C)(C)C1C(F)C1F + hydrogen, [H][H] -> C[Si](C)(C)CC(F)CF: -1.739; -1.404
- C[Si](C)(C)C1C(F)C1F + chlorine, ClCl -> C[Si](C)(CCl)C1C(F)C1F + hydrogen chloride, Cl: -1.108; -1.082
- C[Si](C)(C)C1C(F)C1F + chlorine, ClCl -> C[Si](C)(C)C1C(F)C1(F)Cl + hydrogen chloride, Cl: -1.178; -1.149
- C[Si](C)(C)C1CC(N)(N(C#N)C(=O)c2onnc2OC(F)(F)F)C1 + hydrogen, [H][H] -> CC(N)(CC[Si](C)(C)C)N(C#N)C(=O)c1onnc1OC(F)(F)F: -1.407; -1.064
- C[Si](C)(C)C1CC(N)(N(C#N)C(=O)c2onnc2OC(F)(F)F)C1 + water, O -> C[Si](C)(C)C1CC(N)(NC#N)C1 + O=C(O)c1onnc1OC(F)(F)F: -0.018; -0.165
- C[Si](C)(C)C1CC(N)(N(C#N)C(=O)c2onnc2OC(F)(F)F)C1 + chlorine, ClCl -> C[Si](C)(C)C1(Cl)CC(N)(N(C#N)C(=O)c2onnc2OC(F)(F)F)C1 + hydrogen chloride, Cl: -1.272; -1.228
- C[Si](C)(C)C1CC(N)(N(C#N)C(=O)c2onnc2OC(F)(F)F)C1 + water, O -> C[Si](C)(C)C1CC(N)(N(C(N)=O)C(=O)c2onnc2OC(F)(F)F)C1: -1.306; -0.774
- C[Si](C)(C)C1CC(N)(N(C#N)C(=O)c2onnc2OC(F)(F)F)C1 + hydrogen, [H][H] -> CC(CC(N)N(C#N)C(=O)c1onnc1OC(F)(F)F)[Si](C)(C)C: -1.213; -0.902
- C[Si](C)(C)C1CC(N)(N(C#N)C(=O)c2onnc2OC(F)(F)F)C1 + methane, C -> C[Si](C)(C)C1CC(N)(N(C#N)C=O)C1 + Cc1onnc1OC(F)(F)F: -0.110; -0.293
- C[Si](C)(C)C1CC(N)(N(C#N)C(=O)c2onnc2OC(F)(F)F)C1 + chlorine, ClCl -> C[Si](C)(CCl)C1CC(N)(N(C#N)C(=O)c2onnc2OC(F)(F)F)C1 + hydrogen chloride, Cl: -1.059; -1.035